**Calculated enthalpies of homolysis of CS(=O)(=O)C(O)C(=O)OCF (gas phase, 298.15 K, some bonds left out, machine-learned potential, ±2 kJ/mol)**

bond: radicals formed | enthalpy of homolysis (kJ/mol)
C-S: methyl radical, [CH3] + O=C(OCF)C(O)[S](=O)=O | 299
C-S: C[S](=O)=O + O=C([CH]O)OCF | 217
C-O: CS(=O)(=O)[CH]C(=O)OCF + hydroxyl radical, [OH] | 390
C-C: CS(=O)(=O)[CH]O + O=[C]OCF | 349
C-O: CS(=O)(=O)C(O)[C]=O + [O]CF | 403
C-O: CS(=O)(=O)C(O)C([O])=O + [CH2]F | 409
C-F: [CH2]OC(=O)C(O)S(C)(=O)=O + fluorine atom, [F] | 482
C-H: [CH2]S(=O)(=O)C(O)C(=O)OCF + hydrogen atom, [H] | 439
C-H: CS(=O)(=O)[C](O)C(=O)OCF + hydrogen atom, [H] | 374
C-H: CS(=O)(=O)C(O)C(=O)O[CH]F + hydrogen atom, [H] | 430